## Computed conformers (isolated molecules, atoms numbered as in the SMILES, hydrogens last, machine-learned potential, ±0.4 kJ/mol)

### CP(C)[C@@](O)(C#N)CB(O)O

conformer  shape                                                                                                                            energy above the lowest (kJ/mol)
1          C1-P2-C4-O5 -169°; P2-C4-O5-H18 62°; P2-C4-C8-B9 173°; C4-C8-B9-O10 152°; C8-B9-O10-H21 177°; hydrogen bond O11-H···O5 1.98 Å    0.0
2          C1-P2-C4-O5 -167°; P2-C4-O5-H18 -75°; P2-C4-C8-B9 57°; C4-C8-B9-O10 -133°; C8-B9-O10-H21 -178°; hydrogen bond O5-H···O11 1.99 Å  11.8
3          C1-P2-C4-O5 -173°; P2-C4-O5-H18 -59°; P2-C4-C8-B9 161°; C4-C8-B9-O10 76°; C8-B9-O10-H21 -175°                                    23.1
4          C1-P2-C4-O5 -49°; P2-C4-O5-H18 -92°; P2-C4-C8-B9 75°; C4-C8-B9-O10 -138°; C8-B9-O10-H21 -175°; hydrogen bond O5-H···O11 1.94 Å   25.6
5          C1-P2-C4-O5 -50°; P2-C4-O5-H18 -180°; P2-C4-C8-B9 -49°; C4-C8-B9-O10 115°; C8-B9-O10-H21 -179°                                   26.9

### CP(C)[C@@](O)(C#N)CC1CCC1

conformer  shape                                                                       energy above the lowest (kJ/mol)
1          C1-P2-C4-O5 -166°; P2-C4-O5-H19 -176°; P2-C4-C8-C9 176°; C4-C8-C9-C10 76°   0.0
2          C1-P2-C4-O5 -67°; P2-C4-O5-H19 -175°; P2-C4-C8-C9 60°; C4-C8-C9-C10 75°     3.2
3          C1-P2-C4-O5 -53°; P2-C4-O5-H19 177°; P2-C4-C8-C9 -177°; C4-C8-C9-C10 76°    3.5
4          C1-P2-C4-O5 -51°; P2-C4-O5-H19 63°; P2-C4-C8-C9 -60°; C4-C8-C9-C10 83°      4.6
5          C1-P2-C4-O5 -166°; P2-C4-O5-H19 -176°; P2-C4-C8-C9 175°; C4-C8-C9-C10 177°  4.7

### CP(C)[C@@](O)(C#N)CCCO

conformer  shape                                                                                                                          energy above the lowest (kJ/mol)
1          C1-P2-C4-O5 -51°; P2-C4-O5-H18 173°; P2-C4-C8-C9 -160°; C4-C8-C9-C10 -63°; C8-C9-C10-O11 67°; hydrogen bond O5-H···O11 1.79 Å  0.0
2          C1-P2-C4-O5 64°; P2-C4-O5-H18 166°; P2-C4-C8-C9 161°; C4-C8-C9-C10 56°; C8-C9-C10-O11 -77°; hydrogen bond O5-H···O11 1.88 Å    13.2
3          C1-P2-C4-O5 81°; P2-C4-O5-H18 47°; P2-C4-C8-C9 -166°; C4-C8-C9-C10 -55°; C8-C9-C10-O11 -52°; hydrogen bond O11-H···O5 2.11 Å   16.2
4          C1-P2-C4-O5 -65°; P2-C4-O5-H18 -80°; P2-C4-C8-C9 60°; C4-C8-C9-C10 79°; C8-C9-C10-O11 -73°; hydrogen bond O5-H···O11 1.78 Å    17.7
5          C1-P2-C4-O5 -53°; P2-C4-O5-H18 62°; P2-C4-C8-C9 -176°; C4-C8-C9-C10 176°; C8-C9-C10-O11 -60°                                   19.1